Conformers, computed (gas phase, atoms numbered as in the SMILES, hydrogens last, machine-learned potential, ±0.4 kJ/mol)

NS(=O)(=O)[C@H]1C[C@H]([C@H](O)c2cscn2)NC[C@H]1Nc1cccnc1:

| conformer | shape | energy above the lowest (kJ/mol) |
| --- | --- | --- |
| 1 | H25-N1-S2-O3 166°; N1-S2-C5-C6 153°; C6-C7-C8-O9 -69°; C7-C8-O9-H32 -36°; C7-C8-C10-C11 -127°; S2 on C5 axial; C8 on C7 equatorial; N18 on C17 equatorial; hydrogen bond O9-H···N15 2.15 Å; hydrogen bond N15-H···N14 2.15 Å | 0.00 |
| 2 | H25-N1-S2-O3 -130°; N1-S2-C5-C6 61°; C6-C7-C8-O9 -176°; C7-C8-O9-H32 -84°; C7-C8-C10-C11 -103°; S2 on C5 axial; C8 on C7 equatorial; N18 on C17 equatorial; hydrogen bond O9-H···N14 2.27 Å | 3.19 |
| 3 | H25-N1-S2-O3 -127°; N1-S2-C5-C6 62°; C6-C7-C8-O9 68°; C7-C8-O9-H32 -143°; C7-C8-C10-C11 -46°; S2 on C5 axial; C8 on C7 equatorial; N18 on C17 equatorial; hydrogen bond O9-H···N14 2.01 Å; hydrogen bond N18-H···O4 2.06 Å | 5.20 |
| 4 | H25-N1-S2-O3 -115°; N1-S2-C5-C6 58°; C6-C7-C8-O9 -154°; C7-C8-O9-H32 71°; C7-C8-C10-C11 130°; S2 on C5 axial; C8 on C7 equatorial; N18 on C17 equatorial; hydrogen bond N18-H···O4 2.07 Å | 9.97 |
| 5 | H25-N1-S2-O3 113°; N1-S2-C5-C6 147°; C6-C7-C8-O9 -175°; C7-C8-O9-H32 37°; C7-C8-C10-C11 105°; hydrogen bond O9-H···N15 2.08 Å; hydrogen bond N15-H···O3 2.17 Å; hydrogen bond N18-H···O3 2.29 Å | 15.69 |

NS(=O)(=O)[C@H]1C[C@H]([C@@H](O)c2cscn2)NC[C@H]1Nc1cccnc1:

| conformer | shape | energy above the lowest (kJ/mol) |
| --- | --- | --- |
| 1 | H25-N1-S2-O3 -135°; N1-S2-C5-C6 66°; C6-C7-C8-O9 -177°; C7-C8-O9-H32 31°; C7-C8-C10-C11 131°; S2 on C5 axial; C8 on C7 equatorial; N18 on C17 equatorial; hydrogen bond O9-H···N15 2.10 Å; hydrogen bond N15-H···N14 2.19 Å; hydrogen bond N18-H···O4 2.04 Å | 0.00 |
| 2 | H25-N1-S2-O3 -28°; N1-S2-C5-C6 -175°; C6-C7-C8-O9 -65°; C7-C8-O9-H32 -46°; C7-C8-C10-C11 -119°; hydrogen bond O9-H···N15 2.19 Å; hydrogen bond N18-H···O4 2.18 Å | 8.51 |
| 3 | H25-N1-S2-O3 131°; N1-S2-C5-C6 60°; C6-C7-C8-O9 -63°; C7-C8-O9-H32 -36°; C7-C8-C10-C11 -120°; hydrogen bond O9-H···N15 2.19 Å; hydrogen bond N18-H···O4 2.14 Å | 9.36 |
| 4 | H25-N1-S2-O3 123°; N1-S2-C5-C6 -60°; C6-C7-C8-O9 -63°; C7-C8-O9-H32 -36°; C7-C8-C10-C11 -117°; hydrogen bond O9-H···N15 2.22 Å | 13.04 |
| 5 | H25-N1-S2-O3 -27°; N1-S2-C5-C6 164°; C6-C7-C8-O9 178°; C7-C8-O9-H32 31°; C7-C8-C10-C11 -105°; S2 on C5 axial; C8 on C7 equatorial; N18 on C17 equatorial; hydrogen bond O9-H···N15 2.14 Å | 16.14 |

NS(=O)(=O)[C@H]1C[C@H]([C@@H](O)c2cscn2)NC[C@@H]1Nc1cccnc1:

| conformer | shape | energy above the lowest (kJ/mol) |
| --- | --- | --- |
| 1 | H25-N1-S2-O3 12°; N1-S2-C5-C6 166°; C6-C7-C8-O9 179°; C7-C8-O9-H32 32°; C7-C8-C10-C11 -106°; S2 on C5 axial; C8 on C7 equatorial; N18 on C17 axial; hydrogen bond O9-H···N15 2.14 Å | 0.00 |
| 2 | H25-N1-S2-O3 8°; N1-S2-C5-C6 170°; C6-C7-C8-O9 -62°; C7-C8-O9-H32 -162°; C7-C8-C10-C11 -111°; S2 on C5 axial; C8 on C7 equatorial; N18 on C17 axial | 1.95 |
| 3 | H25-N1-S2-O3 132°; N1-S2-C5-C6 59°; C6-C7-C8-O9 48°; C7-C8-O9-H32 157°; C7-C8-C10-C11 23°; S2 on C5 axial; C8 on C7 equatorial; N18 on C17 axial; hydrogen bond O9-H···N14 2.11 Å | 4.94 |
| 4 | H25-N1-S2-O3 131°; N1-S2-C5-C6 168°; C6-C7-C8-O9 46°; C7-C8-O9-H32 153°; C7-C8-C10-C11 28°; S2 on C5 axial; C8 on C7 equatorial; N18 on C17 axial; hydrogen bond O9-H···N14 2.08 Å | 6.07 |
| 5 | H25-N1-S2-O3 5°; N1-S2-C5-C6 60°; C6-C7-C8-O9 -69°; C7-C8-O9-H32 -45°; C7-C8-C10-C11 -123°; hydrogen bond O9-H···N15 2.13 Å | 11.10 |

CO[C@H](N)CN(O)c1cnc(C)c2cc(C)cnc12:

| conformer | shape | energy above the lowest (kJ/mol) |
| --- | --- | --- |
| 1 | C1-O2-C3-N4 -61°; O2-C3-N4-H24 -92°; O2-C3-C5-N6 63°; C3-C5-N6-O7 -84°; C5-N6-O7-H28 63°; hydrogen bond O7-H···O2 1.91 Å | 0.00 |
| 2 | C1-O2-C3-N4 -160°; O2-C3-N4-H24 64°; O2-C3-C5-N6 -174°; C3-C5-N6-O7 -75°; C5-N6-O7-H28 53°; hydrogen bond O7-H···N4 1.97 Å | 2.98 |
| 3 | C1-O2-C3-N4 60°; O2-C3-N4-H24 -164°; O2-C3-C5-N6 -177°; C3-C5-N6-O7 63°; C5-N6-O7-H28 -163°; hydrogen bond O7-H···N18 1.94 Å | 8.33 |
| 4 | C1-O2-C3-N4 -82°; O2-C3-N4-H24 66°; O2-C3-C5-N6 -73°; C3-C5-N6-O7 -63°; C5-N6-O7-H28 -118° | 10.97 |
| 5 | C1-O2-C3-N4 -155°; O2-C3-N4-H24 -167°; O2-C3-C5-N6 178°; C3-C5-N6-O7 66°; C5-N6-O7-H28 -162°; hydrogen bond O7-H···N18 1.95 Å | 11.97 |

CSCC(=S)OCB(O)O:

| conformer | shape | energy above the lowest (kJ/mol) |
| --- | --- | --- |
| 1 | C1-S2-C3-C4 -76°; S2-C3-C4-S5 98°; C3-C4-O6-C7 165°; C4-O6-C7-B8 -73°; O6-C7-B8-O9 172° | 0.00 |
| 2 | C1-S2-C3-C4 92°; S2-C3-C4-S5 105°; C3-C4-O6-C7 167°; C4-O6-C7-B8 -72°; O6-C7-B8-O9 176° | 7.50 |
| 3 | C1-S2-C3-C4 75°; S2-C3-C4-S5 -96°; C3-C4-O6-C7 -173°; C4-O6-C7-B8 -71°; O6-C7-B8-O9 165° | 14.38 |

19
CSCC(=S)OCB(O)O conformer 1, 0.00 kJ/mol
C -1.40 -1.68 -1.69
S 0.38 -1.80 -1.40
C 0.40 -2.04 0.40
C 0.14 -0.73 1.07
S -1.32 -0.28 1.64
O 1.24 0.01 1.04
C 1.11 1.42 1.34
B 0.42 2.19 0.14
O 0.09 3.49 0.36
O 0.22 1.64 -1.08
H -1.90 -2.59 -1.36
H -1.82 -0.81 -1.18
H -1.52 -1.56 -2.76
H -0.34 -2.79 0.68
H 1.41 -2.40 0.63
H 0.57 1.55 2.28
H 2.14 1.75 1.49
H -0.29 3.90 -0.42
H 0.49 0.72 -1.17

19
CSCC(=S)OCB(O)O conformer 2, 7.50 kJ/mol
C -0.72 -1.09 -2.34
S 0.38 -1.98 -1.22
C 1.73 -0.77 -1.06
C 1.46 0.11 0.12
S 2.24 -0.02 1.55
O 0.45 0.92 -0.15
C -0.15 1.64 0.95
B -1.02 0.68 1.88
O -1.56 1.25 2.98
O -1.30 -0.61 1.59
H -1.04 -0.15 -1.91
H -0.23 -0.92 -3.30
H -1.58 -1.73 -2.50
H 2.65 -1.33 -0.91
H 1.79 -0.19 -1.98
H 0.62 2.16 1.52
H -0.79 2.38 0.47
H -2.09 0.63 3.49
H -0.84 -0.98 0.82

19
CSCC(=S)OCB(O)O conformer 3, 14.38 kJ/mol
C 1.45 -3.13 0.51
S 0.29 -2.41 1.69
C 0.79 -0.67 1.61
C 0.30 -0.03 0.34
S 1.20 0.14 -1.01
O -0.96 0.36 0.47
C -1.63 0.86 -0.71
B -1.11 2.29 -1.16
O -1.44 2.69 -2.41
O -0.47 3.15 -0.33
H 1.29 -2.74 -0.49
H 2.47 -2.94 0.82
H 1.26 -4.20 0.52
H 0.32 -0.19 2.47
H 1.87 -0.59 1.67
H -1.54 0.13 -1.51
H -2.68 0.91 -0.41
H -1.13 3.58 -2.60
H -0.27 2.77 0.53

C=C[C@H](CC(C)=O)OC/C=C/c1ccc(C)cc1:

| conformer | shape | energy above the lowest (kJ/mol) |
| --- | --- | --- |
| 1 | C1-C2-C3-C4 -120°; C2-C3-C4-C5 -179°; C3-C4-C5-C6 110°; C2-C3-O8-C9 -68°; C3-O8-C9-C10 -77° | 0.00 |
| 2 | C1-C2-C3-C4 -118°; C2-C3-C4-C5 179°; C3-C4-C5-C6 110°; C2-C3-O8-C9 -71°; C3-O8-C9-C10 -173° | 4.14 |
| 3 | C1-C2-C3-C4 104°; C2-C3-C4-C5 66°; C3-C4-C5-C6 -169°; C2-C3-O8-C9 -78°; C3-O8-C9-C10 -179° | 7.57 |
| 4 | C1-C2-C3-C4 -106°; C2-C3-C4-C5 73°; C3-C4-C5-C6 -159°; C2-C3-O8-C9 -70°; C3-O8-C9-C10 178° | 8.02 |
| 5 | C1-C2-C3-C4 -108°; C2-C3-C4-C5 73°; C3-C4-C5-C6 -161°; C2-C3-O8-C9 -70°; C3-O8-C9-C10 174° | 8.42 |